**Proton affinities, calculated (isolated molecules, 298.15 K, ±0.5 kcal/mol)**

C=Cc1nc([N+](=O)[O-])co1:

| ion formed | atom | proton affinity (kcal/mol) |
| --- | --- | --- |
| C=Cc1[nH+]c([N+](=O)[O-])co1 | N | 201.9 |

CC(=O)Nc1coc(-c2ccccc2)n1:

| ion formed | atom | proton affinity (kcal/mol) |
| --- | --- | --- |
| CC(=O)Nc1coc(-c2ccccc2)[nH+]1 | N | 222.8 |
| CC(=[OH+])Nc1coc(-c2ccccc2)n1 | O | 219.4 |

CC(=O)Nc1coc(Br)n1:

| ion formed | atom | proton affinity (kcal/mol) |
| --- | --- | --- |
| CC(=O)Nc1coc(Br)[nH+]1 | N | 212.2 |
| CC(=[OH+])Nc1coc(Br)n1 | O | 204.7 |

CC(=O)Nc1coc(C(C)C)n1:

| ion formed | atom | proton affinity (kcal/mol) |
| --- | --- | --- |
| CC(=O)Nc1coc(C(C)C)[nH+]1 | N | 222.7 |
| CC(=[OH+])Nc1coc(C(C)C)n1 | O | 219.9 |

CC(=O)Nc1coc(C(F)(F)F)n1:

| ion formed | atom | proton affinity (kcal/mol) |
| --- | --- | --- |
| CC(=O)Nc1coc(C(F)(F)F)[nH+]1 | N | 205.0 |
| CC(=[OH+])Nc1coc(C(F)(F)F)n1 | O | 200.9 |

CC(=O)Nc1coc(C(N)=O)n1:

| ion formed | atom | proton affinity (kcal/mol) |
| --- | --- | --- |
| CC(=O)Nc1coc(C(N)=O)[nH+]1 | N | 213.9 |
| CC(=[OH+])Nc1coc(C(N)=O)n1 | O | 211.9 |
| CC(=O)Nc1coc(C(N)=[OH+])n1 | O | 210.0 |

CC(=O)Nc1coc(CN)n1:

| ion formed | atom | proton affinity (kcal/mol) |
| --- | --- | --- |
| CC(=O)Nc1coc(CN)[nH+]1 | N | 223.5 |
| CC(=O)Nc1coc(C[NH3+])n1 | N | 215.7 |
| CC(=[OH+])Nc1coc(CN)n1 | O | 208.2 |

CC(=O)Nc1coc(F)n1:

| ion formed | atom | proton affinity (kcal/mol) |
| --- | --- | --- |
| CC(=[OH+])Nc1coc(F)n1 | O | 209.5 |
| CC(=O)Nc1coc(F)[nH+]1 | N | 206.0 |